Conformers, calculated (gas phase, atoms numbered as in the SMILES, hydrogens last, ±0.1 kcal/mol)

CO[C@H]1C[C@@H](O)C(=O)O1

conformer: shape | relative energy (kcal/mol)
1: C1-O2-C3-C4 176°; C4-C5-O6-H17 146° | 0.00
2: C1-O2-C3-C4 -180°; C4-C5-O6-H17 44°; hydrogen bond O6-H···O2 2.15 Å | 0.68
3: C1-O2-C3-C4 179°; C4-C5-O6-H17 166° | 1.37
4: C1-O2-C3-C4 -55°; C4-C5-O6-H17 147° | 2.20
5: C1-O2-C3-C4 -60°; C4-C5-O6-H17 166° | 2.79

CO[C@H]1C[C@H](O)OC1=O

1: C1-O2-C3-C4 167°; C4-C5-O6-H17 -175° | 0.00
2: C1-O2-C3-C4 177°; C4-C5-O6-H17 175° | 0.86
3: C1-O2-C3-C4 178°; C4-C5-O6-H17 -53° | 1.94
4: C1-O2-C3-C4 76°; C4-C5-O6-H17 -174° | 1.96
5: C1-O2-C3-C4 -64°; C4-C5-O6-H17 -175° | 2.00

CO[C@H]1C[C@H](S)C(=O)O1

1: C1-O2-C3-C4 179°; C4-C5-S6-H17 -157° | 0.00
2: C1-O2-C3-C4 175°; C4-C5-S6-H17 -164° | 0.94
3: C1-O2-C3-C4 180°; C4-C5-S6-H17 62° | 1.47
4: C1-O2-C3-C4 175°; C4-C5-S6-H17 -60° | 2.83
5: C1-O2-C3-C4 175°; C4-C5-S6-H17 58° | 3.02